**Computed vibrations (isolated molecules, harmonic)**

C[Si](C)(C)CC(=O)CC(N)=O, C7H15NO2Si:

Frequencies (harmonic, cm-1): 23, 45, 70, 90, 117, 151, 164, 172, 182, 203, 221, 224, 236, 262, 373, 398, 469, 524, 529, 566, 604, 645, 685, 690, 695, 709, 723, 735, 772, 829, 868, 874, 876, 888, 915, 967, 1067, 1116, 1148, 1187, 1231, 1292, 1298, 1307, 1330, 1376, 1450, 1456, 1457, 1462, 1468, 1470, 1473, 1483, 1625, 1733, 1764, 3022, 3028, 3028, 3048, 3064, 3103, 3110, 3112, 3112, 3114, 3116, 3119, 3153, 3548, 3702
Zero-point energy: 134.5 kcal/mol
Entropy at 298.15 K (vibrations below 60 cm^-1 counted as 60): 503.4 J/(mol K)
Rotational constants (GHz): 1.424, 0.632, 0.554

CC(C)[C@@]1([C@@H](C)C(C)(C)C)C[C@](CN)(C(C)(C)C)Cc2cnsc21, C21H38N2S:

Frequencies (harmonic, cm-1): 49, 67, 79, 89, 99, 113, 125, 140, 152, 166, 182, 198, 213, 215, 223, 229, 240, 245, 251, 263, 275, 283, 297, 302, 311, 321, 326, 333, 348, 357, 367, 369, 374, 379, 384, 399, 412, 419, 426, 441, 464, 466, 471, 515, 539, 556, 569, 597, 616, 661, 678, 720, 739, 754, 789, 810, 827, 856, 873, 889, 907, 910, 929, 932, 940, 945, 948, 951, 959, 961, 965, 969, 972, 980, 1007, 1030, 1034, 1039, 1046, 1054, 1070, 1093, 1109, 1117, 1131, 1143, 1170, 1180, 1197, 1207, 1221, 1224, 1239, 1249, 1252, 1260, 1261, 1269, 1280, 1304, 1334, 1340, 1355, 1368, 1378, 1381, 1388, 1400, 1402, 1403, 1405, 1408, 1409, 1413, 1427, 1432, 1435, 1438, 1451, 1479, 1481, 1488, 1488, 1491, 1492, 1495, 1497, 1501, 1502, 1510, 1511, 1513, 1516, 1518, 1518, 1521, 1526, 1532, 1533, 1539, 1584, 1666, 3016, 3025, 3026, 3028, 3028, 3036, 3037, 3038, 3042, 3047, 3047, 3052, 3057, 3079, 3095, 3097, 3100, 3100, 3103, 3104, 3104, 3106, 3110, 3111, 3114, 3121, 3122, 3127, 3130, 3134, 3140, 3150, 3158, 3167, 3174, 3185, 3513, 3595
Zero-point energy: 353.4 kcal/mol
Entropy at 298.15 K (vibrations below 60 cm^-1 counted as 60): 694.6 J/(mol K)
Rotational constants (GHz): 0.287, 0.202, 0.182